Bonds broken and formed (computed, gas phase, 298.15 K, bond dissociation enthalpies in kJ/mol, ±2 kJ/mol):

CC(=O)Nc1cocc1CO + hydrogen chloride (Cl) → CC(=O)Nc1cocc1Cl + methanol (CO)
Broken: C-C in CC(=O)Nc1cocc1CO 457, Cl-H in hydrogen chloride (Cl) 431
Formed: C-Cl in CC(=O)Nc1cocc1Cl 428, C-H in methanol (CO) 402
ΔH = 888 - 830 = 58 kJ/mol

CC(=O)Nc1cocc1O + hydrogen ([H][H]) → water (O) + CC(=O)Nc1ccoc1
Broken: O-C in CC(=O)Nc1cocc1O 486, H-H in hydrogen ([H][H]) 435
Formed: O-H in water (O) 496, C-H in CC(=O)Nc1ccoc1 503
ΔH = 921 - 999 = -78 kJ/mol

CC(=O)Nc1cocc1S + chlorine (ClCl) → CC(=O)Nc1c(S)coc1Cl + hydrogen chloride (Cl)
Broken: C-H in CC(=O)Nc1cocc1S 510, Cl-Cl in chlorine (ClCl) 242
Formed: C-Cl in CC(=O)Nc1c(S)coc1Cl 413, H-Cl in hydrogen chloride (Cl) 431
ΔH = 752 - 844 = -92 kJ/mol

CC(=O)Oc1cocc1C + chloromethane (CCl) → CCc1cocc1OC(C)=O + hydrogen chloride (Cl)
Broken: C-H in CC(=O)Oc1cocc1C 380, C-Cl in chloromethane (CCl) 350
Formed: C-C in CCc1cocc1OC(C)=O 329, H-Cl in hydrogen chloride (Cl) 431
ΔH = 730 - 760 = -30 kJ/mol

CC(=O)Oc1cocc1C(=O)O + hydrogen chloride (Cl) → CC(=O)OCl + O=C(O)c1ccoc1
Broken: O-C in CC(=O)Oc1cocc1C(=O)O 438, Cl-H in hydrogen chloride (Cl) 431
Formed: O-Cl in CC(=O)OCl 197, C-H in O=C(O)c1ccoc1 509
ΔH = 869 - 706 = 163 kJ/mol